Reaction enthalpies from bond strengths (computed, gas phase, 298.15 K, bond dissociation enthalpies in kcal/mol, ±0.5 kcal/mol)

COC(=O)c1cnns1 + [H][H] -> C + O=C(O)c1cnns1: ΔH -21.7 kcal/mol
  broken: C-O in COC(=O)c1cnns1 90.4, H-H in [H][H] 104.1
  formed: C-H in C 104.7, O-H in O=C(O)c1cnns1 111.5

COC(=O)c1cnsc1 + CCl -> C + COC(=O)c1cnsc1Cl: ΔH 1.2 kcal/mol
  broken: H-C in COC(=O)c1cnsc1 118.1, C-Cl in CCl 83.6
  formed: H-C in C 104.7, C-Cl in COC(=O)c1cnsc1Cl 95.8

COC(=O)c1conn1 + C -> CC + O=C(O)c1conn1: ΔH -6.7 kcal/mol
  broken: C-O in COC(=O)c1conn1 90.5, C-H in C 104.7
  formed: C-C in CC 90.0, O-H in O=C(O)c1conn1 111.9